Calculated conformers of C=C[C@H](OC/C=C\F)OC(F)(F)F (gas phase, atoms numbered as in the SMILES, hydrogens last, ±0.1 kcal/mol):

| conformer | shape | ΔE (kcal/mol) |
| --- | --- | --- |
| 1 | C1-C2-C3-O4 -127°; C2-C3-O4-C5 173°; C3-O4-C5-C6 -174°; O4-C5-C6-C7 127°; C2-C3-O9-C10 -110° | 0.00 |
| 2 | C1-C2-C3-O4 126°; C2-C3-O4-C5 165°; C3-O4-C5-C6 -71°; O4-C5-C6-C7 133°; C2-C3-O9-C10 -111° | 0.03 |
| 3 | C1-C2-C3-O4 -129°; C2-C3-O4-C5 171°; C3-O4-C5-C6 -178°; O4-C5-C6-C7 -134°; C2-C3-O9-C10 -109° | 0.18 |
| 4 | C1-C2-C3-O4 134°; C2-C3-O4-C5 -59°; C3-O4-C5-C6 -179°; O4-C5-C6-C7 -125°; C2-C3-O9-C10 -151° | 0.31 |
| 5 | C1-C2-C3-O4 -128°; C2-C3-O4-C5 169°; C3-O4-C5-C6 87°; O4-C5-C6-C7 -140°; C2-C3-O9-C10 -109° | 0.76 |